# Computed reaction thermochemistry (isolated molecules, 298.15 K, from a machine-learned potential, ±3 kJ/mol)

| reaction | type | heat of reaction (kJ/mol) | ΔG (kJ/mol) | log10 K |
| --- | --- | --- | --- | --- |
| CC(C)CNC(=O)C(N)c1ccccc1 + ClCl (chlorine) ⇌ CC(C)CNC(=O)C(N)c1cccc(Cl)c1 + Cl (hydrogen chloride) | chlorination of the aromatic ring | -123.3 | -119.3 | 20.9 |
| CC(C)CNC(=O)C(N)c1ccccc1 + O[N+](=O)[O-] (nitric acid) ⇌ CC(C)CNC(=O)C(N)c1ccc([N+](=O)[O-])cc1 + O (water) | nitration of the aromatic ring with nitric acid | -129.0 | -120.9 | 21.2 |
| CC(C)CNC(=O)C(N)c1ccccc1 + ClCl (chlorine) ⇌ CC(C)C(Cl)NC(=O)C(N)c1ccccc1 + Cl (hydrogen chloride) | chlorination of a saturated carbon | -131.4 | -128.2 | 22.5 |
| CC(C)CNC(=O)C(N)c1ccccc1 + O (water) ⇌ CC(C)CN + NC(C(=O)O)c1ccccc1 | hydrolysis of the C(=O)-N bond | 44.3 | 34.2 | -6.0 |
| CC(C)CNC(=O)C(N)c1ccccc1 + O[N+](=O)[O-] (nitric acid) ⇌ CC(C)CNC(=O)C(N)c1cccc([N+](=O)[O-])c1 + O (water) | nitration of the aromatic ring with nitric acid | -123.6 | -116.8 | 20.5 |
| CC(C)CNC(=O)C(N)c1ccccc1 + C (methane) ⇌ CC(C)C (isobutane) + CNC(=O)C(N)c1ccccc1 | exchange of groups with methane | 23.6 | 12.6 | -2.2 |
| CC(C)CNC(=O)C(N)c1ccccc1 + C (methane) ⇌ CC (ethane) + CCCNC(=O)C(N)c1ccccc1 | exchange of groups with methane | 22.6 | 17.7 | -3.1 |
| CC(C)CNC(=O)C(N)c1ccccc1 + ClCl (chlorine) ⇌ CC(C)CNC(=O)C(N)c1ccc(Cl)cc1 + Cl (hydrogen chloride) | chlorination of the aromatic ring | -121.5 | -119.6 | 21.0 |
| CC(C)(C)N1CC(C(F)(F)F)CC1=O + ClCl (chlorine) ⇌ CC(C)(C)N1CC(C(F)(F)F)C(Cl)C1=O + Cl (hydrogen chloride) | chlorination of a saturated carbon | -106.5 | -103.9 | 18.2 |
| CC(C)(C)N1CC(C(F)(F)F)CC1=O + C (methane) ⇌ CC1CC(=O)N(C(C)(C)C)C1 + FC(F)F (fluoroform) | exchange of groups with methane | 34.3 | 26.5 | -4.6 |
| CC(C)(C)N1CC(C(F)(F)F)CC1=O + ClCl (chlorine) ⇌ CC(C)(C)N1C(=O)CC(C(F)(F)F)C1Cl + Cl (hydrogen chloride) | chlorination of a saturated carbon | -135.4 | -131.6 | 23.0 |
| CC(=O)OCOCC(=O)O + ClCl (chlorine) ⇌ CC(=O)OCOC(Cl)C(=O)O + Cl (hydrogen chloride) | chlorination of a saturated carbon | -103.4 | -100.6 | 17.6 |
| CC(=O)OCOCC(=O)O + CN (methylamine) ⇌ CNC(=O)COCOC(C)=O + O (water) | condensation of the acid with methylamine | -38.1 | -36.4 | 6.4 |
| CC(=O)OCOCC(=O)O + ClCl (chlorine) ⇌ O=C(O)COCOC(=O)CCl + Cl (hydrogen chloride) | chlorination of a saturated carbon | -91.3 | -89.8 | 15.7 |
| CC(=O)OCOCC(=O)O + C (methane) ⇌ CC(=O)O (acetic acid) + COCOC(C)=O | exchange of groups with methane | 12.5 | -4.5 | 0.8 |
| CC(=O)OCOCC(=O)O + CO (methanol) ⇌ COC(=O)COCOC(C)=O + O (water) | esterification with methanol | -19.4 | -17.0 | 3.0 |
| CC(=O)OCOCC(=O)O ⇌ COCOC(C)=O + O=C=O (carbon dioxide) | loss of carbon dioxide | -25.5 | -75.9 | 13.3 |
| CC(=O)OCOCC(=O)O + O (water) ⇌ CC(=O)O (acetic acid) + O=C(O)COCO | hydrolysis of the C(=O)-O bond | 6.1 | -1.8 | 0.3 |
| CC(=O)NN1CC(C(C)C)CC1=O + O (water) ⇌ CC(=O)O (acetic acid) + CC(C)C1CC(=O)N(N)C1 | hydrolysis of the C(=O)-N bond | 8.9 | 1.6 | -0.3 |
| CC(=O)NN1CC(C(C)C)CC1=O + ClCl (chlorine) ⇌ CC(C)C1CC(=O)N(NC(=O)CCl)C1 + Cl (hydrogen chloride) | chlorination of a saturated carbon | -106.6 | -101.6 | 17.8 |
| CC(=O)NN1CC(C(C)C)CC1=O + C (methane) ⇌ CC (ethane) + CC(C)C1CC(=O)N(NC=O)C1 | exchange of groups with methane | 42.0 | 40.3 | -7.1 |
| CC(=O)NN1CC(C(C)C)CC1=O + ClCl (chlorine) ⇌ CC(=O)NN1CC(Cl)(C(C)C)CC1=O + Cl (hydrogen chloride) | chlorination of a saturated carbon | -130.8 | -126.8 | 22.2 |
| CC(=O)NN1CC(C(C)C)CC1=O + C (methane) ⇌ CC (ethane) + CCC1CC(=O)N(NC(C)=O)C1 | exchange of groups with methane | 18.9 | 13.8 | -2.4 |
| NCCNS(=O)(=O)c1cccc(CN)c1 + C (methane) ⇌ CCN (ethylamine) + CNS(=O)(=O)c1cccc(CN)c1 | exchange of groups with methane | 27.3 | 15.6 | -2.7 |
| NCCNS(=O)(=O)c1cccc(CN)c1 + O[N+](=O)[O-] (nitric acid) ⇌ NCCNS(=O)(=O)c1ccc([N+](=O)[O-])c(CN)c1 + O (water) | nitration of the aromatic ring with nitric acid | -115.3 | -106.7 | 18.7 |
| NCCNS(=O)(=O)c1cccc(CN)c1 + C (methane) ⇌ CN (methylamine) + Cc1cccc(S(=O)(=O)NCCN)c1 | exchange of groups with methane | 16.1 | 5.2 | -0.9 |
| NCCNS(=O)(=O)c1cccc(CN)c1 + O[N+](=O)[O-] (nitric acid) ⇌ NCCNS(=O)(=O)c1cc(CN)ccc1[N+](=O)[O-] + O (water) | nitration of the aromatic ring with nitric acid | -101.1 | -93.0 | 16.3 |
| NCCNS(=O)(=O)c1cccc(CN)c1 + ClCl (chlorine) ⇌ NCCNS(=O)(=O)c1cc(Cl)cc(CN)c1 + Cl (hydrogen chloride) | chlorination of the aromatic ring | -122.5 | -119.9 | 21.0 |
| NCCNS(=O)(=O)c1cccc(CN)c1 + ClCl (chlorine) ⇌ NCc1cccc(S(=O)(=O)NCC(N)Cl)c1 + Cl (hydrogen chloride) | chlorination of a saturated carbon | -144.4 | -140.7 | 24.7 |
| NCCNS(=O)(=O)c1cccc(CN)c1 + ClCl (chlorine) ⇌ NCCNS(=O)(=O)c1cccc(C(N)Cl)c1 + Cl (hydrogen chloride) | chlorination of a saturated carbon | -133.2 | -129.0 | 22.6 |
| NCCNS(=O)(=O)c1cccc(CN)c1 + ClCl (chlorine) ⇌ NCCNS(=O)(=O)c1cccc(CN)c1Cl + Cl (hydrogen chloride) | chlorination of the aromatic ring | -107.1 | -103.4 | 18.1 |
| CC(=O)C(F)CC(C)C + [H][H] (hydrogen) ⇌ CC(C)CC(F)C(C)O | hydrogenation of the C=O bond | -65.9 | -27.5 | 4.8 |
| CC(=O)C(F)CC(C)C + CO (methanol) ⇌ COC(C)(O)C(F)CC(C)C | addition of methanol to the carbonyl group | -36.6 | 20.8 | -3.6 |
| CC(=O)C(F)CC(C)C + C (methane) ⇌ CC (ethane) + CCCC(F)C(C)=O | exchange of groups with methane | 16.9 | 12.3 | -2.2 |
| CC(=O)C(F)CC(C)C + ClCl (chlorine) ⇌ CC(=O)C(F)CC(C)CCl + Cl (hydrogen chloride) | chlorination of a saturated carbon | -119.9 | -116.4 | 20.4 |
| CC(=O)C(F)CC(C)C + O (water) ⇌ CC(C)CC(F)C(C)(O)O | hydration of the carbonyl group | -26.9 | 24.7 | -4.3 |
| CC(=O)C(F)CC(C)C + CN (methylamine) ⇌ CN=C(C)C(F)CC(C)C + O (water) | imine formation with methylamine | -4.9 | -0.6 | 0.1 |
| CC(=O)C(F)CC(C)C + ClCl (chlorine) ⇌ CC(=O)C(F)(Cl)CC(C)C + Cl (hydrogen chloride) | chlorination of a saturated carbon | -124.2 | -118.8 | 20.8 |
| CC(=O)C(F)CC(C)C + C (methane) ⇌ CC(=O)C(C)F + CC(C)C (isobutane) | exchange of groups with methane | 9.5 | 3.2 | -0.6 |
| CC(=CC(N)=O)S(C)(=O)=O + ClCl (chlorine) ⇌ CS(=O)(=O)C(=CC(N)=O)CCl + Cl (hydrogen chloride) | chlorination of a saturated carbon | -106.8 | -102.3 | 17.9 |
| CC(=CC(N)=O)S(C)(=O)=O + O (water) ⇌ CC(O)(CC(N)=O)S(C)(=O)=O | addition of water to the C=C bond | -76.8 | -22.0 | 3.9 |
| CC(=CC(N)=O)S(C)(=O)=O + BrBr (bromine) ⇌ CC(Br)(C(Br)C(N)=O)S(C)(=O)=O | addition of bromine to the C=C bond | -87.7 | -31.7 | 5.5 |
| CC(=CC(N)=O)S(C)(=O)=O + ClCl (chlorine) ⇌ CC(=CC(N)=O)S(=O)(=O)CCl + Cl (hydrogen chloride) | chlorination of a saturated carbon | -96.0 | -93.5 | 16.4 |
| CC(=CC(N)=O)S(C)(=O)=O + Br (hydrogen bromide) ⇌ CC(C(Br)C(N)=O)S(C)(=O)=O | addition of hydrogen bromide to the C=C bond | -63.0 | -13.1 | 2.3 |
| CC(=CC(N)=O)S(C)(=O)=O + Br (hydrogen bromide) ⇌ CC(Br)(CC(N)=O)S(C)(=O)=O | addition of hydrogen bromide to the C=C bond | -65.8 | -13.5 | 2.4 |
| CC(=CC(N)=O)S(C)(=O)=O + O (water) ⇌ CC(=CC(=O)O)S(C)(=O)=O + N (ammonia) | hydrolysis of the C(=O)-N bond | 9.1 | 9.6 | -1.7 |
| CC(=CC(N)=O)S(C)(=O)=O + C=CC=C (1,3-butadiene) ⇌ CC1(S(C)(=O)=O)CC=CCC1C(N)=O | Diels-Alder reaction with 1,3-butadiene | -181.7 | -110.0 | 19.3 |
| O=C(O)C(NF)B(O)O + ClCl (chlorine) ⇌ O=C(O)C(Cl)(NF)B(O)O + Cl (hydrogen chloride) | chlorination of a saturated carbon | -111.1 | -104.6 | 18.3 |
| O=C(O)C(NF)B(O)O + CN (methylamine) ⇌ CNC(=O)C(NF)B(O)O + O (water) | condensation of the acid with methylamine | -37.8 | -30.7 | 5.4 |
| O=C(O)C(NF)B(O)O ⇌ OB(O)CNF + O=C=O (carbon dioxide) | loss of carbon dioxide | -25.0 | -70.5 | 12.3 |
| O=C(O)C(NF)B(O)O + CO (methanol) ⇌ COC(=O)C(NF)B(O)O + O (water) | esterification with methanol | -22.9 | -18.2 | 3.2 |
| O=C(O)C(NF)B(O)O + C (methane) ⇌ CC(=O)O (acetic acid) + OB(O)CNF | exchange of groups with methane | 13.0 | 1.0 | -0.2 |
| O=C(O)C(NF)B(O)O + C (methane) ⇌ CC(NF)B(O)O + O=CO (formic acid) | exchange of groups with methane | 39.8 | 30.7 | -5.4 |
| COB(OC(F)(F)F)n1ncnn1 + O[N+](=O)[O-] (nitric acid) ⇌ COB(OC(F)(F)F)n1nnc([N+](=O)[O-])n1 + O (water) | nitration of the aromatic ring with nitric acid | -70.0 | -64.4 | 11.3 |
| COB(OC(F)(F)F)n1ncnn1 + ClCl (chlorine) ⇌ COB(OC(F)(F)F)n1nnc(Cl)n1 + Cl (hydrogen chloride) | chlorination of the aromatic ring | -103.1 | -100.5 | 17.6 |
| COB(OC(F)(F)F)n1ncnn1 + ClCl (chlorine) ⇌ FC(F)(F)OB(OCCl)n1ncnn1 + Cl (hydrogen chloride) | chlorination of a saturated carbon | -117.4 | -113.1 | 19.8 |
| OC1CCCC(Br)C1 ⇌ O=C1CCCC(Br)C1 + [H][H] (hydrogen) | loss of hydrogen from the alcohol | 65.8 | 27.7 | -4.8 |
| OC1CCCC(Br)C1 + Cl (hydrogen chloride) ⇌ OC1CCCC(Cl)C1 + Br (hydrogen bromide) | exchange of bromine for chlorine | 7.9 | 7.9 | -1.4 |
| OC1CCCC(Br)C1 ⇌ BrC1C=CCCC1 + O (water) | loss of water | 43.7 | -4.5 | 0.8 |
| OC1CCCC(Br)C1 + ClCl (chlorine) ⇌ OC1CCC(Cl)C(Br)C1 + Cl (hydrogen chloride) | chlorination of a saturated carbon | -126.7 | -123.6 | 21.7 |
| OC1CCCC(Br)C1 ⇌ OC1C=CCCC1 + Br (hydrogen bromide) | loss of hydrogen bromide | 78.9 | 32.4 | -5.7 |
| OC1CCCC(Br)C1 ⇌ OC1CC=CCC1 + Br (hydrogen bromide) | loss of hydrogen bromide | 75.4 | 29.8 | -5.2 |
| OC1CCCC(Br)C1 + N (ammonia) ⇌ NC1CCCC(O)C1 + Br (hydrogen bromide) | exchange of bromine for amino | 15.1 | 21.1 | -3.7 |
| OC1CCCC(Br)C1 ⇌ BrC1CC=CCC1 + O (water) | loss of water | 43.7 | -4.7 | 0.8 |
| C=C(CC#N)COC=CCl + C=CC=C (1,3-butadiene) ⇌ C=C(CC#N)COC1CC=CCC1Cl | Diels-Alder reaction with 1,3-butadiene | -176.8 | -112.6 | 19.7 |
| C=C(CC#N)COC=CCl + BrBr (bromine) ⇌ N#CCC(Br)(CBr)COC=CCl | addition of bromine to the C=C bond | -110.1 | -60.9 | 10.7 |
| C=C(CC#N)COC=CCl + ClCl (chlorine) ⇌ C=C(CC#N)C(Cl)OC=CCl + Cl (hydrogen chloride) | chlorination of a saturated carbon | -125.0 | -121.4 | 21.3 |
| C=C(CC#N)COC=CCl + O (water) ⇌ CC(O)(CC#N)COC=CCl | addition of water to the C=C bond | -66.9 | -18.7 | 3.3 |
| C=C(CC#N)COC=CCl + [H][H] (hydrogen) ⇌ C=C(CC#N)COCCCl | hydrogenation of the C=C bond | -118.1 | -80.8 | 14.2 |
| C=C(CC#N)COC=CCl + Cl (hydrogen chloride) ⇌ C=C(CC#N)COC(Cl)CCl | addition of hydrogen chloride to the C=C bond | -74.1 | -27.6 | 4.8 |
| C=C(CC#N)COC=CCl + C (methane) ⇌ C=C(C)COC=CCl + CC#N (acetonitrile) | exchange of groups with methane | 3.0 | -3.6 | 0.6 |
| C=C(CC#N)COC=CCl + O (water) ⇌ N#CCC(CO)COC=CCl | addition of water to the C=C bond | -35.0 | 10.2 | -1.8 |
| FC(F)C(Cl)CS + C (methane) ⇌ CC(F)F + SCCCl | exchange of groups with methane | 2.5 | -8.4 | 1.5 |
| FC(F)C(Cl)CS ⇌ FC(F)C=CS + Cl (hydrogen chloride) | loss of hydrogen chloride | 56.3 | 9.6 | -1.7 |
| FC(F)C(Cl)CS + ClCl (chlorine) ⇌ FC(F)(Cl)C(Cl)CS + Cl (hydrogen chloride) | chlorination of a saturated carbon | -117.7 | -114.3 | 20.0 |
| FC(F)C(Cl)CS + ClCl (chlorine) ⇌ FC(F)C(Cl)(Cl)CS + Cl (hydrogen chloride) | chlorination of a saturated carbon | -104.7 | -100.6 | 17.6 |
| FC(F)C(Cl)CS + C (methane) ⇌ CC(Cl)C(F)F + CS (methanethiol) | exchange of groups with methane | 10.3 | 0.7 | -0.1 |
| FC(F)C(Cl)CS + O (water) ⇌ OC(CS)C(F)F + Cl (hydrogen chloride) | exchange of chlorine for hydroxyl | 14.8 | 16.1 | -2.8 |
| FC(F)C(Cl)CS ⇌ FC(F)=CCS + Cl (hydrogen chloride) | loss of hydrogen chloride | 77.5 | 30.1 | -5.3 |